Distorted molecules, calculated positions (Å), displacements from the relaxed shape (Å), forces (kcal/mol/Å, ±0.2) and work on the way back, half of force times distance (kcal/mol). Atoms in the order of the SMILES, hydrogens last

C[Si](C)(C)CC[C@@H](Cl)C(N)=O:

atom x y z dx dy dz Fx Fy Fz work
C1 -1.481 2.488 0.563 -0.006 -0.088 -0.057 -66.9 -9.2 141.8 3.4
Si2 -1.379 0.598 0.524 0.042 -0.126 0.138 -24.2 107.6 -174.3 19.3
C3 -2.687 0.291 -0.922 0.027 0.085 -0.060 -58.4 -92.3 166.1 9.7
C4 -1.662 -0.075 2.008 0.080 0.058 -0.007 -141.7 -141.1 63.5 10.0
C5 0.249 0.309 -0.259 -0.035 0.053 -0.011 20.5 -64.9 36.5 2.3
C6 0.420 -1.245 -0.548 -0.036 -0.014 -0.004 47.9 51.0 -32.5 1.2
C7 1.880 -1.625 -1.178 0.044 -0.018 -0.101 -58.6 16.2 118.5 7.4
Cl8 2.053 -0.946 -2.687 -0.050 -0.068 0.011 14.6 31.1 -50.3 1.7
C9 2.901 -1.271 0.028 -0.012 -0.021 0.086 33.1 160.2 -400.0 19.1
N10 3.927 -0.373 -0.540 0.060 -0.003 -0.124 -39.3 -109.3 209.5 14.0
O11 2.921 -1.695 1.021 0.072 0.074 -0.021 -4.9 -124.2 301.6 7.9
H12 -1.267 3.049 -0.218 0.014 -0.048 0.102 18.5 47.0 -100.9 6.1
H13 -0.758 2.894 1.295 -0.030 -0.010 -0.048 -2.0 -7.0 3.5 0.0
H14 -2.537 2.990 1.006 -0.085 0.092 0.024 57.2 -37.8 -26.8 4.5
H15 -2.404 0.676 -1.777 0.111 0.031 0.064 23.0 45.3 -98.5 1.2
H16 -3.727 0.494 -0.519 -0.020 -0.035 0.029 25.3 26.8 -17.0 1.0
H17 -2.948 -0.797 -0.946 -0.204 0.081 0.036 24.2 5.6 -18.8 2.6
H18 -1.697 -1.269 1.946 0.042 -0.051 0.042 2.3 52.1 -3.1 1.3
H19 -1.057 0.058 2.767 -0.074 -0.069 0.014 78.1 25.2 82.7 3.2
H20 -2.720 0.122 2.469 -0.006 -0.033 0.050 39.7 -1.0 -26.0 0.8
H21 0.515 0.896 -1.079 0.029 0.057 0.073 -5.2 20.0 -39.2 0.9
H22 0.974 0.638 0.476 -0.047 0.067 -0.022 11.4 -4.2 12.0 0.5
H23 0.229 -1.796 0.322 -0.089 0.022 -0.044 3.0 -20.8 31.5 1.1
H24 -0.343 -1.488 -1.240 -0.060 0.081 0.031 -14.1 -11.8 -22.5 0.4
H25 1.916 -2.657 -1.291 0.019 0.024 -0.058 2.2 -44.6 -1.4 0.5
H26 3.968 0.003 -1.348 0.071 -0.016 -0.010 0.1 68.4 -152.5 -0.2
H27 4.566 -0.152 0.191 -0.009 -0.005 -0.067 14.3 11.8 -3.6 0.0

Sum of the work: 119.8 kcal/mol. Energy above the relaxed shape: 114.7 kcal/mol

C=C[C@@H]1CC[C@@H](c2ccc([N+](=O)[O-])cc2)C1:

atom x y z dx dy dz Fx Fy Fz work
C1 -1.756 -1.023 -4.206 0.000 0.000 0.000 -0.2 -0.4 -1.4 0.0
C2 -1.638 0.032 -3.402 0.000 0.000 0.000 0.0 0.8 0.4 0.0
C3 -1.397 -0.041 -1.932 0.000 0.000 0.000 0.2 0.1 0.3 0.0
C4 -2.463 0.650 -1.077 0.000 0.000 0.000 -0.7 -1.0 0.0 0.0
C5 -1.799 0.727 0.293 0.000 0.000 0.000 0.1 0.0 0.1 0.0
C6 -0.325 1.094 -0.008 0.000 0.000 0.000 0.8 3.8 1.0 0.0
C7 0.636 0.464 0.963 0.000 0.000 0.000 -14.0 13.3 -13.7 0.0
C8 0.838 -0.920 0.965 0.000 0.000 0.000 -71.4 78.7 -69.6 0.0
C9 1.670 -1.305 1.865 -0.033 0.213 -0.002 50.6 -277.0 11.6 30.3
C10 2.369 -0.712 2.780 0.000 0.000 0.000 37.9 93.0 59.9 0.0
N11 3.283 -1.335 3.740 0.000 0.000 0.000 -1.9 -11.1 -4.2 0.0
O12 3.856 -0.603 4.537 0.000 0.000 0.000 -3.4 0.4 -3.9 0.0
O13 3.420 -2.548 3.689 0.000 0.000 0.000 -0.7 1.5 -0.5 0.0
C14 2.196 0.662 2.809 0.000 0.000 0.000 9.2 15.7 13.4 0.0
C15 1.326 1.240 1.893 0.000 0.000 0.000 0.3 1.5 0.8 0.0
C16 -0.107 0.670 -1.487 0.000 0.000 0.000 0.5 -0.7 0.1 0.0
H17 -1.931 -0.909 -5.266 0.000 0.000 0.000 0.1 -0.1 0.8 0.0
H18 -1.679 -2.031 -3.819 0.000 0.000 0.000 0.0 -0.1 0.0 0.0
H19 -1.718 1.032 -3.820 0.000 0.000 0.000 0.1 -0.2 0.1 0.0
H20 -1.350 -1.094 -1.635 0.000 0.000 0.000 -0.1 0.0 -0.1 0.0
H21 -3.411 0.112 -1.069 0.000 0.000 0.000 0.5 0.3 0.1 0.0
H22 -2.649 1.652 -1.471 0.000 0.000 0.000 0.0 0.5 -0.1 0.0
H23 -2.267 1.438 0.971 0.000 0.000 0.000 0.0 0.0 0.1 0.0
H24 -1.838 -0.254 0.770 0.000 0.000 0.000 -0.2 -0.3 0.1 0.0
H25 -0.211 2.176 0.070 0.000 0.000 0.000 -0.7 -0.1 -0.6 0.0
H26 0.313 -1.540 0.249 0.000 0.000 0.000 5.3 -4.4 5.3 0.0
H27 1.869 -2.584 1.876 0.000 0.000 0.000 -11.5 82.8 0.9 0.0
H28 2.736 1.252 3.533 0.000 0.000 0.000 -0.9 3.0 -0.6 0.0
H29 1.184 2.312 1.901 0.000 0.000 0.000 0.0 -0.3 -0.1 0.0
H30 0.041 1.558 -2.103 0.000 0.000 0.000 0.1 0.1 0.0 0.0
H31 0.774 0.042 -1.615 0.000 0.000 0.000 -0.2 0.1 -0.1 0.0

Sum of the work: 30.3 kcal/mol. Energy above the relaxed shape: 33.3 kcal/mol

CC(C)/N=C/C=C/c1ccc([N+](=O)[O-])cc1:

atom x y z dx dy dz Fx Fy Fz work
C1 -0.718 -4.961 -0.241 -0.001 -0.016 -0.003 13.4 27.0 -3.3 0.2
C2 0.418 -4.019 -0.731 0.023 0.003 -0.014 -28.9 -8.9 44.0 0.7
C3 1.750 -4.647 -0.456 -0.014 -0.008 0.020 32.6 24.7 -5.5 0.4
N4 0.315 -2.761 0.027 0.004 0.015 -0.002 7.8 -9.3 -9.3 0.0
C5 0.159 -1.697 -0.663 0.024 0.008 -0.025 -9.9 -18.8 10.8 0.3
C6 0.024 -0.439 -0.007 -0.013 -0.023 -0.033 5.1 2.4 72.9 1.3
C7 -0.144 0.709 -0.633 -0.008 -0.015 0.031 -4.4 34.7 -77.8 1.4
C8 -0.246 2.078 -0.128 0.004 0.008 -0.024 -1.6 -3.1 50.8 0.6
C9 -0.268 3.198 -0.968 0.037 0.038 0.011 -5.6 -30.4 -34.2 0.9
C10 -0.411 4.485 -0.508 -0.004 0.025 -0.003 8.8 -17.6 32.7 0.3
C11 -0.436 4.668 0.874 0.022 0.010 0.010 -4.1 -25.3 0.2 0.2
N12 -0.559 5.986 1.401 0.008 -0.041 0.022 7.6 77.4 -19.8 1.8
O13 -0.559 6.936 0.553 0.037 -0.002 -0.011 -3.5 -40.5 31.5 0.2
O14 -0.596 6.195 2.610 0.023 0.022 0.019 -2.4 -15.4 -11.6 0.3
C15 -0.387 3.595 1.780 0.026 -0.008 0.015 -7.7 -2.4 -39.6 0.4
C16 -0.331 2.297 1.292 -0.023 -0.016 0.017 10.1 23.2 -31.8 0.6
H17 -0.579 -5.162 0.816 0.031 -0.033 -0.014 -2.9 0.8 2.9 0.1
H18 -1.689 -4.502 -0.425 0.005 -0.003 -0.011 0.2 -2.8 2.8 0.0
H19 -0.638 -5.877 -0.783 0.032 0.021 -0.019 -2.4 -16.1 -8.3 0.1
H20 0.271 -3.838 -1.766 0.003 -0.004 0.026 0.1 4.5 -28.9 0.4
H21 1.866 -5.600 -0.958 0.023 -0.003 0.030 -1.9 -4.8 -0.5 0.0
H22 2.534 -3.952 -0.870 -0.021 0.032 -0.029 -11.0 -17.5 12.2 0.3
H23 1.922 -4.761 0.625 0.007 0.037 0.034 -2.4 0.3 -9.7 0.2
H24 0.010 -1.717 -1.728 -0.040 -0.008 0.003 3.7 -0.3 -16.6 0.1
H25 0.080 -0.460 1.131 -0.035 -0.028 0.026 -0.2 -2.7 -37.6 0.4
H26 -0.191 0.674 -1.775 -0.001 0.011 -0.028 2.2 -1.9 34.8 0.5
H27 -0.234 3.009 -2.065 0.029 0.024 -0.020 0.5 5.8 21.9 0.1
H28 -0.445 5.292 -1.170 0.000 -0.015 0.000 -2.1 24.4 -15.5 0.2
H29 -0.491 3.798 2.801 -0.031 -0.007 -0.023 1.7 5.3 29.1 0.4
H30 -0.274 1.505 2.002 0.003 0.015 0.029 -2.7 -12.7 3.2 0.1

Sum of the work: 12.5 kcal/mol. Energy above the relaxed shape: 12.8 kcal/mol

COCN(C=O)Cc1ccc([N+](=O)[O-])cc1:

atom x y z dx dy dz Fx Fy Fz work
C1 1.540 -0.589 -1.821 -0.056 -0.056 0.011 39.6 44.7 -28.2 2.5
O2 2.077 0.632 -1.219 -0.019 -0.017 0.015 7.6 -13.7 -1.6 0.0
C3 2.854 0.374 -0.055 0.053 -0.032 -0.006 -46.1 56.0 7.1 2.1
N4 2.043 -0.097 1.008 0.060 0.008 -0.010 -10.5 -15.8 23.0 0.5
C5 2.151 -1.383 1.485 0.030 -0.001 0.020 -8.9 40.8 -17.0 0.3
O6 1.454 -1.851 2.336 0.023 0.041 0.012 -15.8 -14.9 23.5 0.3
C7 1.011 0.745 1.562 0.091 0.016 -0.004 -64.2 -45.8 28.6 3.3
C8 -0.417 0.493 0.905 -0.017 -0.053 0.049 40.2 86.2 -52.7 3.9
C9 -1.253 -0.527 1.196 -0.033 0.009 0.017 52.3 0.2 31.0 0.6
C10 -2.404 -0.695 0.525 0.015 0.042 0.018 -102.2 -38.2 -44.3 2.0
C11 -2.826 0.163 -0.503 -0.044 -0.001 -0.021 46.1 -17.0 37.1 1.4
N12 -4.082 -0.041 -1.258 -0.036 0.002 -0.058 12.4 -66.0 98.2 3.1
O13 -4.802 -1.005 -0.821 -0.070 -0.005 0.054 25.7 46.6 -36.6 2.0
O14 -4.326 0.754 -2.090 0.008 0.001 -0.008 -26.9 28.2 -51.3 -0.1
C15 -1.938 1.240 -0.767 0.056 -0.015 0.051 -179.8 -6.0 -111.3 7.8
C16 -0.849 1.456 -0.176 -0.051 0.018 -0.037 153.4 -23.0 131.5 6.6
H17 0.855 -1.029 -1.161 0.010 -0.014 0.041 -25.0 -17.6 17.6 -0.4
H18 1.058 -0.247 -2.780 -0.080 -0.008 -0.009 11.6 -12.8 25.3 0.5
H19 2.409 -1.244 -2.013 0.002 -0.004 0.017 -13.8 -0.1 -3.4 0.0
H20 3.615 -0.317 -0.176 0.004 -0.005 0.038 38.1 -31.9 -16.4 0.2
H21 3.257 1.350 0.292 0.036 -0.019 0.053 -1.1 -11.0 -17.2 0.4
H22 2.918 -1.902 0.975 -0.027 0.014 0.003 25.8 -21.4 -12.2 0.5
H23 1.253 1.775 1.506 0.008 0.009 0.016 9.1 20.2 -6.5 -0.1
H24 0.860 0.461 2.653 0.045 -0.005 0.035 11.7 8.4 -28.7 0.3
H25 -0.892 -1.199 1.943 0.013 0.030 -0.004 -6.9 -13.6 9.0 0.3
H26 -3.066 -1.566 0.758 0.000 0.002 0.021 15.6 20.7 -4.2 0.0
H27 -2.348 1.925 -1.519 -0.027 -0.007 0.072 11.2 -1.4 3.0 0.0
H28 -0.222 2.314 -0.369 -0.061 0.041 0.028 0.5 -1.4 -3.1 0.1

Sum of the work: 38.3 kcal/mol. Energy above the relaxed shape: 37.5 kcal/mol